Calculated geometry and vibrations (isolated molecules, Å, at the energy minimum)

CO[C@]1(C(N)=O)C[C@@H]2OCN(CC(C)=O)[C@H]2[C@H](N(C)C)C1, C14H25N3O4

Vibrational wavenumbers, cm⁻¹: 40, 52, 66, 86, 93, 107, 125, 131, 136, 158, 159, 164, 171, 196, 211, 240, 250, 259, 276, 288, 296, 298, 328, 338, 368, 376, 397, 410, 432, 462, 471, 502, 529, 539, 554, 580, 599, 628, 655, 715, 740, 781, 809, 851, 867, 882, 918, 947, 984, 1008, 1023, 1032, 1039, 1054, 1073, 1080, 1090, 1103, 1112, 1121, 1123, 1134, 1152, 1169, 1184, 1186, 1189, 1202, 1208, 1213, 1240, 1240, 1256, 1265, 1275, 1293, 1303, 1314, 1329, 1347, 1353, 1368, 1384, 1390, 1394, 1400, 1428, 1438, 1444, 1456, 1467, 1473, 1474, 1477, 1480, 1486, 1490, 1503, 1505, 1506, 1511, 1520, 1524, 1549, 1606, 1757, 1762, 2902, 2947, 2958, 2964, 2980, 3015, 3017, 3035, 3038, 3042, 3061, 3066, 3067, 3080, 3086, 3090, 3102, 3116, 3119, 3126, 3126, 3142, 3172, 3603, 3745
Zero-point energy: 1044.1 kJ/mol
Entropy at 298.15 K (vibrations below 60 cm^-1 counted as 60): 634.4 J/(mol K)
Rotational constants (GHz): 0.517, 0.230, 0.195

46
CO[C@]1(C(N)=O)C[C@@H]2OCN(CC(C)=O)[C@H]2[C@H](N(C)C)C1 C14H25N3O4
C 3.077 2.960 -0.530
H -1.744 1.344 -0.522
H -1.229 -2.109 2.380
H 1.870 0.611 0.724
C 0.217 -0.371 -0.264
H -0.284 -0.307 -1.230
H 3.672 3.818 -0.231
N 0.362 3.856 -1.953
H 0.060 2.384 1.710
C 1.323 0.707 -0.218
H -3.026 -3.440 -0.817
H -2.727 -0.080 2.774
C 1.556 -2.016 0.998
O -0.843 -4.174 1.035
C -1.893 -2.106 1.505
H 0.086 4.173 -2.863
C -0.791 -0.020 0.805
C 0.828 2.162 -0.277
H -3.920 -0.062 1.440
H 3.602 2.048 -0.244
H -1.856 -2.217 -1.279
C 0.383 2.526 -1.707
C 1.268 -2.266 -1.355
H 2.580 -1.648 0.854
C -1.447 -3.227 0.576
H -1.440 -3.957 -1.422
N 0.691 -1.742 -0.134
N -2.016 -0.796 0.895
H 2.950 2.974 -1.616
H -2.886 -2.407 1.855
O 1.836 3.081 0.146
H 1.155 -1.568 1.905
H 0.742 4.496 -1.281
H -0.751 3.410 0.524
H 0.593 -2.085 -2.190
H 2.244 -1.821 -1.597
O -2.477 1.423 1.403
H 1.593 -3.095 1.152
C -0.339 2.417 0.695
C -2.871 0.089 1.696
H -0.293 0.028 1.791
H 1.407 -3.342 -1.246
H 2.023 0.526 -1.034
O 0.046 1.691 -2.527
C -1.373 1.338 0.509
C -1.960 -3.203 -0.837

COC1(C(N)=O)CCC1, C6H11NO2

Vibrational wavenumbers, cm⁻¹: 62, 144, 154, 178, 221, 226, 255, 284, 364, 438, 483, 540, 609, 640, 702, 759, 800, 849, 917, 945, 973, 1056, 1076, 1085, 1119, 1174, 1187, 1195, 1216, 1241, 1256, 1273, 1283, 1296, 1394, 1463, 1480, 1485, 1504, 1507, 1518, 1604, 1762, 3016, 3072, 3075, 3081, 3091, 3134, 3145, 3147, 3159, 3607, 3750
Zero-point energy: 448.6 kJ/mol
Entropy at 298.15 K (vibrations below 60 cm^-1 counted as 60): 394.9 J/(mol K)
Rotational constants (GHz): 2.011, 1.736, 1.245

20
COC1(C(N)=O)CCC1 C6H11NO2
C -1.177 -0.776 0.160
C 0.025 0.165 0.091
H 1.059 -2.195 0.655
H -1.396 1.825 0.665
N -1.419 -1.264 1.399
C 0.494 0.421 -1.356
H -0.804 -1.037 2.157
H 0.339 2.230 0.611
H -0.001 2.571 -1.835
C -0.451 1.630 0.163
O -1.881 -1.013 -0.804
H 0.295 -0.359 -2.085
H 2.422 -1.495 1.555
O 0.989 -0.155 1.069
H 1.549 0.691 -1.354
H -1.380 1.446 -1.814
H -2.234 -1.829 1.545
C 1.717 -1.328 0.746
C -0.410 1.673 -1.380
H 2.266 -1.201 -0.189

CO[C@]1(C(N)=O)CCN(CCO)C1, C8H16N2O3

Vibrational wavenumbers, cm⁻¹: 37, 51, 60, 91, 151, 172, 181, 204, 241, 288, 321, 336, 356, 368, 388, 430, 452, 504, 528, 552, 604, 624, 641, 760, 774, 824, 888, 908, 915, 972, 1007, 1023, 1060, 1096, 1102, 1112, 1117, 1138, 1157, 1184, 1188, 1196, 1230, 1238, 1250, 1266, 1282, 1310, 1330, 1355, 1368, 1389, 1408, 1421, 1452, 1475, 1486, 1494, 1497, 1513, 1520, 1527, 1530, 1601, 1762, 2960, 2971, 2984, 3007, 3030, 3077, 3084, 3094, 3097, 3098, 3100, 3144, 3146, 3606, 3732, 3750
Zero-point energy: 661.4 kJ/mol
Entropy at 298.15 K (vibrations below 60 cm^-1 counted as 60): 483.0 J/(mol K)
Rotational constants (GHz): 1.331, 0.524, 0.463

29
CO[C@]1(C(N)=O)CCN(CCO)C1 C8H16N2O3
H 0.506 -3.125 0.371
H -1.935 -1.851 1.679
H -2.029 1.588 -2.350
H -2.052 0.367 -1.064
H 2.264 -0.946 0.442
C -1.409 0.958 -1.719
C 0.023 -2.296 0.889
C 1.517 0.514 -0.968
H -1.584 -3.574 1.532
O -2.081 -2.664 -0.218
H 0.501 -2.179 1.874
C -0.137 0.136 0.764
N 0.185 -1.107 0.068
O 1.976 2.114 1.413
C 0.412 1.236 -0.160
H -0.831 0.279 -2.347
C 1.554 -0.898 -0.396
H -1.207 0.248 0.934
C -1.454 -2.607 1.048
N 0.449 3.562 0.573
H -0.290 3.696 -0.091
H 1.826 -1.658 -1.128
H 0.852 4.332 1.073
H 2.473 1.021 -0.870
C 1.028 2.351 0.686
H -1.596 -2.029 -0.759
H 0.385 0.192 1.728
O -0.577 1.836 -0.986
H 1.232 0.506 -2.018

CO[C@]1(C(N)=O)CO[C@@](C)(C(=O)Oc2nncn2B(O)O)O1, C9H13BN4O8

Vibrational wavenumbers, cm⁻¹: 15, 41, 49, 59, 71, 89, 120, 131, 135, 143, 155, 161, 177, 201, 222, 223, 271, 289, 320, 330, 360, 368, 374, 387, 398, 418, 459, 503, 518, 544, 568, 607, 636, 642, 651, 671, 680, 698, 730, 753, 759, 784, 798, 820, 865, 881, 926, 937, 947, 967, 1015, 1035, 1042, 1070, 1093, 1105, 1122, 1128, 1139, 1154, 1170, 1184, 1211, 1217, 1235, 1269, 1286, 1290, 1301, 1383, 1400, 1413, 1416, 1456, 1480, 1491, 1494, 1497, 1500, 1509, 1522, 1538, 1588, 1607, 1770, 1838, 3036, 3041, 3062, 3123, 3155, 3158, 3163, 3167, 3285, 3598, 3637, 3740, 3877
Zero-point energy: 681.0 kJ/mol
Entropy at 298.15 K (vibrations below 60 cm^-1 counted as 60): 623.0 J/(mol K)
Rotational constants (GHz): 0.527, 0.204, 0.177

35
CO[C@]1(C(N)=O)CO[C@@](C)(C(=O)Oc2nncn2B(O)O)O1 C9H13BN4O8
C 1.148 -1.688 -1.007
H -5.002 0.747 2.481
H 0.449 -2.072 -0.259
C -2.525 1.307 0.597
O -1.301 1.088 0.039
C -1.230 0.063 -0.858
N -3.253 2.334 0.307
H -0.663 -0.711 1.867
N -3.089 0.485 1.531
C 0.078 0.147 -1.669
H 3.225 1.515 -1.764
H 4.783 0.698 -1.502
O -1.416 -1.282 2.086
C 3.781 0.846 -1.113
H -0.923 0.712 -3.464
H -0.363 2.074 -2.472
C -0.115 1.079 -2.835
C -4.279 1.130 1.784
O 1.129 0.608 -0.823
H 3.834 1.283 -0.114
H -3.367 -2.331 3.044
O 3.179 -0.448 -1.085
H 1.805 -2.470 -1.369
N 3.255 -0.879 1.527
H 3.388 -0.987 2.516
H 0.809 1.110 -3.406
N -4.397 2.224 1.092
O 0.456 -1.119 -2.104
O -3.687 -1.520 2.645
C 2.044 -0.528 1.069
O -2.087 -0.748 -1.029
C 1.924 -0.485 -0.465
H 4.000 -1.058 0.880
O 1.082 -0.312 1.787
B -2.672 -0.812 2.087

CO[C@]1([C@H](N)CO)C[C@@H](Oc2nnon2)CO1, C8H14N4O5

Vibrational wavenumbers, cm⁻¹: 40, 59, 65, 83, 101, 126, 165, 180, 202, 236, 244, 259, 286, 293, 326, 351, 365, 372, 450, 474, 507, 554, 590, 634, 648, 702, 723, 754, 788, 792, 837, 854, 903, 924, 927, 934, 975, 981, 998, 1023, 1057, 1061, 1088, 1089, 1106, 1117, 1126, 1160, 1180, 1186, 1214, 1224, 1256, 1273, 1296, 1306, 1331, 1348, 1370, 1376, 1378, 1401, 1436, 1447, 1470, 1474, 1477, 1507, 1509, 1520, 1523, 1635, 1646, 2996, 3013, 3026, 3039, 3097, 3104, 3112, 3128, 3145, 3150, 3194, 3510, 3597, 3726
Zero-point energy: 652.8 kJ/mol
Entropy at 298.15 K (vibrations below 60 cm^-1 counted as 60): 526.0 J/(mol K)
Rotational constants (GHz): 0.950, 0.329, 0.287

31
CO[C@]1([C@H](N)CO)C[C@@H](Oc2nnon2)CO1 C8H14N4O5
H 1.873 -0.197 -0.902
O 1.970 1.045 0.703
N 1.556 3.215 -1.789
H -0.495 -3.375 1.491
N -0.249 3.459 -0.507
H 0.011 -1.248 2.620
O -1.481 -1.623 0.928
C -1.000 0.576 0.259
C -0.502 -0.877 0.224
N 0.890 -0.939 2.226
H 2.961 -0.738 0.383
C 1.993 -0.267 0.176
N 0.423 4.517 -0.368
O 1.554 4.416 -1.143
H -2.393 -0.724 -1.731
C -1.355 -0.402 -1.852
H -1.075 -0.424 -2.901
C 0.455 2.658 -1.377
C -1.156 0.949 -1.208
C 0.898 -1.150 0.779
H -0.331 1.242 0.789
H 1.773 0.930 1.642
H -1.169 -3.365 -0.157
O -0.471 -1.257 -1.137
H -1.962 1.656 -1.393
O 0.065 1.465 -1.782
H -1.975 0.593 0.741
H 1.631 -1.463 2.671
H 1.134 -2.182 0.495
H -2.248 -3.456 1.251
C -1.325 -3.034 0.868

CO[C@]1([C@@H](N)CO)C[C@@H](Oc2nnon2)CO1, C8H14N4O5

Vibrational wavenumbers, cm⁻¹: 29, 44, 59, 66, 110, 121, 137, 151, 181, 202, 213, 246, 262, 295, 313, 333, 353, 398, 446, 465, 491, 511, 585, 622, 641, 706, 744, 756, 762, 776, 824, 865, 894, 908, 923, 932, 972, 996, 1004, 1031, 1049, 1065, 1074, 1096, 1106, 1117, 1147, 1154, 1177, 1184, 1220, 1224, 1257, 1267, 1298, 1304, 1337, 1351, 1371, 1381, 1400, 1403, 1423, 1427, 1472, 1484, 1496, 1507, 1509, 1513, 1521, 1630, 1669, 3026, 3036, 3042, 3071, 3102, 3102, 3113, 3122, 3145, 3147, 3164, 3506, 3588, 3824
Zero-point energy: 651.8 kJ/mol
Entropy at 298.15 K (vibrations below 60 cm^-1 counted as 60): 538.1 J/(mol K)
Rotational constants (GHz): 0.978, 0.263, 0.230

31
CO[C@]1([C@@H](N)CO)C[C@@H](Oc2nnon2)CO1 C8H14N4O5
C 1.148 -3.064 -0.556
H 0.734 -4.024 -0.849
H -2.616 0.469 -0.773
N -2.400 2.579 -2.180
H 1.112 0.413 3.402
O 0.527 -0.364 -1.188
H 0.983 -2.165 2.328
H -1.742 -1.166 0.751
O 0.619 -0.391 3.220
N 1.775 0.847 1.058
C -1.633 2.772 -1.147
C 0.287 -0.924 0.093
O 0.070 -2.316 -0.011
H -1.220 -0.945 -2.157
C -0.730 -0.049 -1.766
H 2.440 -1.254 2.760
H -0.574 0.661 -2.572
H 2.046 1.205 0.153
C 1.429 -1.174 2.356
N -1.328 4.104 -0.954
O -2.596 3.844 -2.665
C -1.059 -0.342 0.561
H 1.935 -3.231 0.181
H 0.924 1.340 1.302
N -1.909 4.740 -1.866
H 1.566 -2.568 -1.432
O -1.161 1.868 -0.317
H -0.972 0.245 1.470
C 1.511 -0.582 0.952
C -1.541 0.498 -0.607
H 2.374 -1.026 0.454